# Electron affinities of radicals (calculated, gas phase, 298.15 K, from a machine-learned potential, ±3 kJ/mol)

radical: anion, electron affinity (kJ/mol)
[CH2]C(=O)COC(=O)OCc1ccc(C)cc1: [CH2-]C(=O)COC(=O)OCc1ccc(C)cc1, 206.2
CC(=O)[CH]OC(=O)OCc1ccc(C)cc1: CC(=O)[CH-]OC(=O)OCc1ccc(C)cc1, 206.4
[O]C(CF)CCl: [O-]C(CF)CCl, 259.4